# Electron affinities of radicals (computed, gas phase, 298.15 K, ±2 kJ/mol)

radical: anion | electron affinity (kJ/mol)
N#C[CH]OCc1ccccc1: N#C[CH-]OCc1ccccc1 | 124.6
NC(=O)[CH]NC(=O)CCl: NC(=O)[CH-]NC(=O)CCl | 167.4
N#C[CH]NC(=O)OCC=O: N#C[CH-]NC(=O)OCC=O | 176.7
[NH]c1cc(C(N)=O)n[nH]1: [NH-]c1cc(C(N)=O)n[nH]1 | 192.6
NC(=O)CNC(=O)[CH]Cl: NC(=O)CNC(=O)[CH-]Cl | 218.3
[CH2]C(=O)Cc1ncccc1C(F)F: [CH2-]C(=O)Cc1ncccc1C(F)F | 227.0
CC(=O)[CH]c1ncccc1C(F)F: CC(=O)[CH-]c1ncccc1C(F)F | 247.9
COC(=O)[C]1CCOC1=O: COC(=O)[C-]1CCOC1=O | 261.2
N#CCNC(=O)O[CH]C=O: N#CCNC(=O)O[CH-]C=O | 263.4
NC(=O)C1=N[N]C(N)=C1: NC(=O)c1cc(N)[n-]n1 | 263.5
[NH]C(=O)c1cc(N)[nH]n1: [NH-]C(=O)c1cc(N)[nH]n1 | 266.7
[O]CC(Br)c1ccncc1: [O-]CC(Br)c1ccncc1 | 267.1
CC[N]S(=O)(=O)c1cccc(C(N)=O)c1: CC[N-]S(=O)(=O)c1cccc(C(N)=O)c1 | 319.2
CCNS(=O)(=O)c1cccc(C([NH])=O)c1: CCNS(=O)(=O)c1cccc(C([NH-])=O)c1 | 336.3
[NH]C(=O)CNC(=O)CCl: [NH-]C(=O)CNC(=O)CCl | 339.5
NC(=O)C[N]C(=O)CCl: NC(=O)C[N-]C(=O)CCl | 346.5
N#CC[N]C(=O)OCC=O: N#CC[N-]C(=O)OCC=O | 360.7